# Electron affinities of radicals, calculated (isolated molecules, 298.15 K, ±2 kJ/mol)

{"radical": "[CH2]C(=O)Oc1ncc(C(C)(C)C)cn1", "anion": "[CH2-]C(=O)Oc1ncc(C(C)(C)C)cn1", "electron_affinity_kj_per_mol": 207.7}
{"radical": "[CH2]C(=O)Oc1ncc(C(C)C)cn1", "anion": "[CH2-]C(=O)Oc1ncc(C(C)C)cn1", "electron_affinity_kj_per_mol": 207.8}
{"radical": "[CH2]C(=O)Oc1ncc(OC(C)=O)cn1", "anion": "[CH2-]C(=O)Oc1ncc(OC(C)=O)cn1", "electron_affinity_kj_per_mol": 220.9}
{"radical": "[CH2]C(=O)Oc1ncc(Br)cn1", "anion": "[CH2-]C(=O)Oc1ncc(Br)cn1", "electron_affinity_kj_per_mol": 233.4}
{"radical": "[CH2]S(=O)(=O)c1ncc(OC(C)=O)cn1", "anion": "[CH2-]S(=O)(=O)c1ncc(OC(C)=O)cn1", "electron_affinity_kj_per_mol": 237.2}
{"radical": "[CH2]C(=O)Oc1cnc(OC(C)=O)nc1", "anion": "[CH2-]C(=O)Oc1cnc(OC(C)=O)nc1", "electron_affinity_kj_per_mol": 257.2}
{"radical": "[CH2]C(=O)Oc1cnc(S(C)(=O)=O)nc1", "anion": "[CH2-]C(=O)Oc1cnc(S(C)(=O)=O)nc1", "electron_affinity_kj_per_mol": 285.0}